Calculated acidities (isolated molecules, 298.15 K, ±2 kJ/mol)

CNC(=O)C1(F)C(F)OC1Br:

ion formed,atom,deprotonation enthalpy (kJ/mol)
C[N-]C(=O)C1(F)C(F)OC1Br,N,1434.1

O=C(Cc1cccs1)OP(=O)(O)O:

ion formed,atom,deprotonation enthalpy (kJ/mol)
O=C(Cc1cccs1)OP(=O)([O-])O,O,1326.9
O=C([CH-]c1cccs1)OP(=O)(O)O,C,1362.0